**Conformers (computed, gas phase, atoms numbered as in the SMILES, hydrogens last, machine-learned potential, ±0.004 eV)**

CC(=O)C1CCN(S(C)(=O)=O)CC1:

| conformer | shape | energy above the lowest (eV) |
| --- | --- | --- |
| 1 | C1-C2-C4-C5 -177°; C6-N7-S8-C9 69°; C2 on C4 axial; S8 on N7 equatorial | 0.000 |
| 2 | C1-C2-C4-C5 -179°; C6-N7-S8-C9 -70°; C2 on C4 equatorial; S8 on N7 equatorial | 0.006 |
| 3 | C1-C2-C4-C5 80°; C6-N7-S8-C9 71°; C2 on C4 axial; S8 on N7 equatorial | 0.012 |
| 4 | C1-C2-C4-C5 -81°; C6-N7-S8-C9 -70°; C2 on C4 equatorial; S8 on N7 equatorial | 0.029 |
| 5 | C1-C2-C4-C5 -177°; C6-N7-S8-C9 -83°; C2 on C4 equatorial; S8 on N7 equatorial | 0.053 |

Cc1cc(C(=O)O)nc(C(C)(C)C)c1Cl:

| conformer | shape | energy above the lowest (eV) |
| --- | --- | --- |
| 1 | C3-C4-C5-O6 0°; C4-C5-O7-H20 0°; N8-C9-C10-C11 -118°; hydrogen bond O7-H···N8 1.97 Å | 0.000 |
| 2 | C3-C4-C5-O6 0°; C4-C5-O7-H20 -180°; N8-C9-C10-C11 0° | 0.151 |
| 3 | C3-C4-C5-O6 -180°; C4-C5-O7-H20 180°; N8-C9-C10-C11 118° | 0.203 |

FC(F)NC(F)(F)c1nnno1:

| conformer | shape | energy above the lowest (eV) |
| --- | --- | --- |
| 1 | F1-C2-N4-C5 89°; C2-N4-C5-F6 68°; N4-C5-C8-N9 18° | 0.000 |
| 2 | F1-C2-N4-C5 -160°; C2-N4-C5-F6 -60°; N4-C5-C8-N9 -131° | 0.080 |
| 3 | F1-C2-N4-C5 61°; C2-N4-C5-F6 161°; N4-C5-C8-N9 -34° | 0.086 |
| 4 | F1-C2-N4-C5 82°; C2-N4-C5-F6 -53°; N4-C5-C8-N9 -66° | 0.087 |
| 5 | F1-C2-N4-C5 -170°; C2-N4-C5-F6 59°; N4-C5-C8-N9 116° | 0.090 |

C[Si](C)(C)c1cc(S)ccc1[N+](=O)[O-]:

| conformer | shape | energy above the lowest (eV) |
| --- | --- | --- |
| 1 | C1-Si2-C5-C6 -114°; C6-C7-S8-H25 1°; C10-C11-N12-O13 180° | 0.000 |
| 2 | C1-Si2-C5-C6 -114°; C6-C7-S8-H25 -179°; C10-C11-N12-O13 -1° | 0.004 |

CS[C@H]1CCC[C@@](O)(O[C@H](CCO)S(=O)(=O)[C@@H]2O[C@]2(C=O)SC)C1:

| conformer | shape | energy above the lowest (eV) |
| --- | --- | --- |
| 1 | C1-S2-C3-C4 170°; C6-C7-O8-H35 61°; C6-C7-O9-C10 -155°; C7-O9-C10-C11 -132°; O9-C10-C11-C12 -171°; S2 on C3 equatorial; O8 on C7 axial; O9 on C7 equatorial; hydrogen bond O8-H···O16 1.96 Å; hydrogen bond O13-H···O15 1.96 Å | 0.000 |
| 2 | C1-S2-C3-C4 69°; C6-C7-O8-H35 174°; C6-C7-O9-C10 -68°; C7-O9-C10-C11 -90°; O9-C10-C11-C12 -36°; S2 on C3 equatorial; O8 on C7 axial; O9 on C7 equatorial; hydrogen bond O8-H···O13 2.04 Å | 0.074 |
| 3 | C1-S2-C3-C4 168°; C6-C7-O8-H35 -133°; C6-C7-O9-C10 179°; C7-O9-C10-C11 -108°; O9-C10-C11-C12 -43°; S2 on C3 equatorial; O8 on C7 axial; O9 on C7 equatorial; hydrogen bond O13-H···O9 2.12 Å | 0.213 |
| 4 | C1-S2-C3-C4 72°; C6-C7-O8-H35 173°; C6-C7-O9-C10 -66°; C7-O9-C10-C11 -93°; O9-C10-C11-C12 -28°; hydrogen bond O8-H···O13 1.86 Å | 0.296 |
| 5 | C1-S2-C3-C4 60°; C6-C7-O8-H35 172°; C6-C7-O9-C10 -84°; C7-O9-C10-C11 -127°; O9-C10-C11-C12 48°; hydrogen bond O8-H···O13 1.91 Å | 0.337 |

C=C[C@H](COC)O/C=C/COC:

| conformer | shape | energy above the lowest (eV) |
| --- | --- | --- |
| 1 | C1-C2-C3-C4 120°; C2-C3-C4-O5 169°; C3-C4-O5-C6 172°; C2-C3-O7-C8 -159°; C3-O7-C8-C9 -163° | 0.000 |
| 2 | C1-C2-C3-C4 -107°; C2-C3-C4-O5 171°; C3-C4-O5-C6 176°; C2-C3-O7-C8 -80°; C3-O7-C8-C9 3° | 0.005 |
| 3 | C1-C2-C3-C4 125°; C2-C3-C4-O5 70°; C3-C4-O5-C6 -179°; C2-C3-O7-C8 -156°; C3-O7-C8-C9 -3° | 0.022 |
| 4 | C1-C2-C3-C4 -109°; C2-C3-C4-O5 -47°; C3-C4-O5-C6 -81°; C2-C3-O7-C8 -77°; C3-O7-C8-C9 1° | 0.042 |
| 5 | C1-C2-C3-C4 124°; C2-C3-C4-O5 66°; C3-C4-O5-C6 -178°; C2-C3-O7-C8 -157°; C3-O7-C8-C9 -159° | 0.049 |